## Bonds broken and formed, computed (isolated molecules, 298.15 K, bond dissociation enthalpies in kJ/mol, ±2 kJ/mol)

COP(=O)(CCC=O)OC + hydrogen peroxide, OO -> methyl hydroperoxide, COO + COP(=O)(O)CCC=O: ΔH -29.2 kJ/mol
  broken: O-P in COP(=O)(CCC=O)OC 461.0, O-O in hydrogen peroxide, OO 209.5
  formed: O-O in methyl hydroperoxide, COO 184.3, P-O in COP(=O)(O)CCC=O 515.4